Calculated molecules in contact (isolated molecules, best geometry found, against the relaxed molecules far apart, ±0.4 kJ/mol)

| pair | binding energy (kJ/mol) |
| --- | --- |
| N (ammonia) with COC (dimethyl ether) | 14.9 |
| CNC(C)=O (N-methylacetamide) with c1ccc2ccccc2c1 (naphthalene) | 26.4 |
| C=CCCO with c1cnc[nH]1 | 32.7 |
| C/[N+]([O-])=C/CN with C#C (acetylene) | 25.4 |

13
N and COC, binding energy 14.9 kJ/mol
N 0.9709 2.1841 -1.1151
H 0.6155 2.4506 -2.0233
H 0.2634 1.6062 -0.6762
H 1.0435 3.0333 -0.5714
C 0.8189 -0.9763 0.2427
O -0.3810 -0.2322 0.2348
C -1.4640 -0.9984 0.7047
H 1.6008 -0.3285 -0.1413
H 1.0693 -1.2980 1.2580
H 0.7308 -1.8618 -0.3937
H -2.3498 -0.3711 0.6678
H -1.2968 -1.3265 1.7350
H -1.6215 -1.8814 0.0779

22
C=CCCO and c1cnc[nH]1, binding energy 32.7 kJ/mol
C -0.2526 -1.8819 -2.0940
C 0.7294 -1.3103 -1.3963
C 1.7610 -0.3970 -1.9749
C 1.7612 0.9808 -1.3153
O 2.0998 0.9190 0.0522
H -0.9757 -2.5327 -1.6222
H -0.3500 -1.7232 -3.1606
H 0.7991 -1.4935 -0.3293
H 1.5955 -0.2838 -3.0491
H 2.7541 -0.8294 -1.8317
H 2.5041 1.6105 -1.8063
H 0.7827 1.4529 -1.4513
H 1.2790 0.7825 0.5539
C -2.5238 0.1464 1.9954
C -1.5770 0.0425 1.0183
N -0.3972 0.6169 1.4385
C -0.6320 1.0620 2.6505
N -1.9051 0.8016 3.0339
H -3.5475 -0.1723 2.0480
H -1.6617 -0.4040 0.0438
H 0.0745 1.5728 3.2802
H -2.3176 1.0400 3.9163